Calculated conformers of CC(=O)c1occc1C(=O)Nc1ccn[nH]1 (gas phase, atoms numbered as in the SMILES, hydrogens last, from a machine-learned potential, ±0.1 kcal/mol)

| conformer | shape | ΔE (kcal/mol) |
| --- | --- | --- |
| 1 | C1-C2-C4-O5 0°; C7-C8-C9-O10 0°; C8-C9-N11-C12 180°; C9-N11-C12-C13 -180°; hydrogen bond N11-H···O3 1.76 Å; hydrogen bond N16-H···O10 2.08 Å | 0.00 |
| 2 | C1-C2-C4-O5 0°; C7-C8-C9-O10 0°; C8-C9-N11-C12 -180°; C9-N11-C12-C13 0°; hydrogen bond N11-H···O3 1.75 Å | 3.89 |